## Geometry of c1ccc(CS[C@@H]2CSC[C@H]3CCSC[C@@H]32)cc1, C15H20S3, computed (gas phase, Å, at the energy minimum)

Rotational constants (GHz): 0.483, 0.200, 0.180

38
c1ccc(CS[C@@H]2CSC[C@H]3CCSC[C@@H]32)cc1
C 2.279 3.667 1.456
C 1.701 2.807 2.381
C 1.887 1.432 2.265
C 2.649 0.904 1.225
C 2.821 -0.579 1.084
S 1.905 -1.284 -0.319
C 0.221 -0.805 0.164
C -0.317 -1.657 1.303
S -1.712 -0.807 2.105
C -2.431 -0.012 0.634
C -2.196 -0.861 -0.607
C -3.140 -0.497 -1.750
C -3.058 -1.513 -2.880
S -1.407 -1.629 -3.600
C -0.461 -1.891 -2.083
C -0.725 -0.790 -1.058
C 3.220 1.775 0.295
C 3.040 3.147 0.411
H 2.138 4.734 1.544
H 1.105 3.201 3.191
H 1.429 0.764 2.984
H 3.860 -0.836 0.875
H 2.533 -1.089 2.003
H 0.302 0.221 0.528
H -0.610 -2.646 0.950
H 0.430 -1.791 2.083
H -3.496 0.085 0.840
H -2.017 0.990 0.506
H -2.414 -1.900 -0.330
H -2.905 0.501 -2.127
H -4.166 -0.476 -1.372
H -3.360 -2.498 -2.518
H -3.718 -1.244 -3.704
H 0.580 -1.893 -2.406
H -0.688 -2.876 -1.668
H -0.569 0.165 -1.567
H 3.797 1.371 -0.527
H 3.491 3.811 -0.313